**Isomers (calculated, isolated molecules, 298.15 K)**

C8H16ClNO (±0.009 eV):

isomer	relative enthalpy (eV)
C[C@@]1(CO)CCCCN[C@H]1Cl	0.043
C[C@@]1(CO)CCCCN[C@@H]1Cl	0.000

C6H10S (±0.007 eV):

isomer	relative enthalpy (eV)
C=CC/C=C/SC	0.018
C=CC/C=C\SC	0.000

C7H14N2O (±0.02 eV):

isomer	relative enthalpy (eV)
CC(=O)NN1CC[C@@H](C)C1	1.235
C=C[C@@H](CN)O/C=C/CN	2.467
CC(C)C/N=C/CC(N)=O	0.417
C=CCCC(=O)NCCN	0.879
CCN1CC[C@@H](N)CC1=O	0.195
CC(=O)NC[C@@H]1CCCN1	0.323
CC[C@@H]1CC(=O)N(CN)C1	0.144
C=C[C@@H](CN)N/C=C\OC	2.691
C=C(C)CNC(=O)CCN	0.749
NC[C@@H]1CC[C@H](C(N)=O)C1	0.000
C=C(C)[C@@H](CN(C)C)N=O	3.960
C1CN[C@@H]2OCNC[C@H]2C1	1.055

C6H12O3S (±0.02 eV):

isomer	relative enthalpy (eV)
C/C(=C/S(C)(=O)=O)CCO	0.000
COC/C=C(\C)S(C)(=O)=O	0.534
COCC/C(O)=C/[S@@](C)=O	0.611

C12H26N2 (±0.01 eV):

isomer	relative enthalpy (eV)
CC[C@@H]1C[C@@H](N(C)C)CC[C@H]1N(C)C	0.195
CC[C@@H]1C[C@H](N(C)C)CC[C@@H]1N(C)C	0.128
CC[C@@H]1C[C@@H](N(C)C)CC[C@@H]1N(C)C	0.067
CC[C@@H]1C[C@H](N(C)C)CC[C@H]1N(C)C	0.000

C13H17NO2 (±0.011 eV):

isomer	relative enthalpy (eV)
CO/C(COc1ccccc1)=N/CC1CC1	0.000
CO/C(COc1ccccc1)=N\CC1CC1	0.178

C15H26N3OPS2 (±0.014 eV):

isomer	relative enthalpy (eV)
C[P@@](CCS[C@@]12CCCS[C@H]1CCOCC2)Cc1nnc[nH]1	0.061
C[P@@](CCS[C@]12CCCS[C@@H]1CCOCC2)Cc1nnc[nH]1	0.056
C[P@@](CCS[C@@]12CCCS[C@@H]1CCOCC2)Cc1nnc[nH]1	0.000
C[P@@](CCS[C@]12CCCS[C@H]1CCOCC2)Cc1nnc[nH]1	0.085

C6H10O2 (±0.016 eV):

isomer	relative enthalpy (eV)
C=CC/C=C/COO	3.028
CC(=O)C[C@@H]1C[C@@H]1O	0.000
C1C[C@@H]2CO[C@@H]2CO1	0.614
COC=C=CCCO	1.441